Reaction enthalpies from bond strengths, computed (gas phase, 298.15 K, bond dissociation enthalpies in kcal/mol, machine-learned potential, ±0.5 kcal/mol)

NC(=O)c1nc(CO)cs1 + ammonia, N → hydroxylamine, NO + Cc1csc(C(N)=O)n1
Broken: O-C in NC(=O)c1nc(CO)cs1 82.4, N-H in ammonia, N 107.2
Formed: O-N in hydroxylamine, NO 63.6, C-H in Cc1csc(C(N)=O)n1 91.2
ΔH = 189.6 - 154.8 = 34.8 kcal/mol